Conformers (computed, gas phase, atoms numbered as in the SMILES, hydrogens last, ±0.004 eV):

CO[C@@H]1C[C@H](N)[C@@H](OC)C1

{"conformer": "1", "shape": "C1-O2-C3-C4 -71°; C4-C5-N6-H18 -61°; C5-C7-O8-C9 -173°", "delta_e_ev": 0.000}
{"conformer": "2", "shape": "C1-O2-C3-C4 -165°; C4-C5-N6-H18 -59°; C5-C7-O8-C9 -174°", "delta_e_ev": 0.007}
{"conformer": "3", "shape": "C1-O2-C3-C4 -169°; C4-C5-N6-H18 -165°; C5-C7-O8-C9 -79°; hydrogen bond N6-H···O2 2.27 Å", "delta_e_ev": 0.007}
{"conformer": "4", "shape": "C1-O2-C3-C4 -79°; C4-C5-N6-H18 77°; C5-C7-O8-C9 -82°", "delta_e_ev": 0.013}

CO[C@H]1C[C@H](N)[C@H]2C[C@H](/C=N/O)CCC[C@H]21

{"conformer": "1", "shape": "C1-O2-C3-C4 80°; C4-C5-N6-H24 67°; C8-C9-C10-N11 113°; C10-N11-O12-H31 -180°", "delta_e_ev": 0.000}
{"conformer": "2", "shape": "C1-O2-C3-C4 143°; C4-C5-N6-H24 67°; C8-C9-C10-N11 -134°; C10-N11-O12-H31 179°", "delta_e_ev": 0.006}
{"conformer": "3", "shape": "C1-O2-C3-C4 77°; C4-C5-N6-H24 -168°; C8-C9-C10-N11 19°; C10-N11-O12-H31 177°", "delta_e_ev": 0.017}
{"conformer": "4", "shape": "C1-O2-C3-C4 169°; C4-C5-N6-H24 -174°; C8-C9-C10-N11 -120°; C10-N11-O12-H31 179°", "delta_e_ev": 0.126}
{"conformer": "5", "shape": "C1-O2-C3-C4 72°; C4-C5-N6-H24 -176°; C8-C9-C10-N11 120°; C10-N11-O12-H31 180°", "delta_e_ev": 0.139}

CO[C@H]1C[C@H](N)[C@H]2C[C@@H](/C=N\O)CCC[C@@H]21

{"conformer": "1", "shape": "C1-O2-C3-C4 171°; C4-C5-N6-H24 69°; C8-C9-C10-N11 -153°; C10-N11-O12-H31 178°", "delta_e_ev": 0.000}
{"conformer": "2", "shape": "C1-O2-C3-C4 78°; C4-C5-N6-H24 -64°; C8-C9-C10-N11 -83°; C10-N11-O12-H31 -178°", "delta_e_ev": 0.018}
{"conformer": "3", "shape": "C1-O2-C3-C4 172°; C4-C5-N6-H24 -64°; C8-C9-C10-N11 -83°; C10-N11-O12-H31 -178°", "delta_e_ev": 0.019}
{"conformer": "4", "shape": "C1-O2-C3-C4 72°; C4-C5-N6-H24 68°; C8-C9-C10-N11 -84°; C10-N11-O12-H31 -178°", "delta_e_ev": 0.043}
{"conformer": "5", "shape": "C1-O2-C3-C4 78°; C4-C5-N6-H24 61°; C8-C9-C10-N11 -153°; C10-N11-O12-H31 178°", "delta_e_ev": 0.061}